Isomers (calculated, isolated molecules, 298.15 K, ±0.2 kcal/mol)

C10H9FO2

| isomer | relative enthalpy (kcal/mol) |
| --- | --- |
| CC(=O)Oc1cccc(/C=C\F)c1 | 0.0 |
| CC(=O)Oc1cccc(/C=C/F)c1 | 0.4 |

C8H18O3

| isomer | relative enthalpy (kcal/mol) |
| --- | --- |
| COC[C@@H](O)[C@@H](O)CC(C)C | 0.0 |
| COC[C@@H](O)[C@H](O)CC(C)C | 0.6 |

C8H17N3O2

| isomer | relative enthalpy (kcal/mol) |
| --- | --- |
| CC(=O)N(O)[C@@H]1CNCC[C@H]1CN | 0.0 |
| CC(=O)N(O)[C@@H]1CNCC[C@@H]1CN | 2.7 |

C7H16BNO3

| isomer | relative enthalpy (kcal/mol) |
| --- | --- |
| CN[C@@H]1CCOC[C@H](B(O)O)C1 | 0.0 |
| CN[C@@H]1CCOC[C@@H](B(O)O)C1 | 2.0 |